## Calculated proton affinities (isolated molecules, 298.15 K, ±0.6 kcal/mol)

### CS(=O)(=O)C1CCC(O)c2nc[nH]c21

ion formed: atom | proton affinity (kcal/mol)
- CS(=O)(=O)C1CCC(O)c2[nH+]c[nH]c21: N | 229.6
- CS(=O)(=O)C1CCC([OH2+])c2nc[nH]c21: O | 206.9

### CS(=O)(=O)C1CCC1C(N)=O

- CS(=O)(=O)C1CCC1C(N)=[OH+]: O | 214.6

### CS(=O)(=O)C1CCC2(S(=O)(=O)C3(Br)CC3)CNC2C1

- CS(=O)(=O)C1CCC2(S(=O)(=O)C3(Br)CC3)C[NH2+]C2C1: N | 236.3
- CS(=O)(=O)C1CCC2(S(=O)(=[OH+])C3(Br)CC3)CNC2C1: O | 210.0
- CS(=O)(=[OH+])C1CCC2(S(=O)(=O)C3(Br)CC3)CNC2C1: O | 200.8

### CS(=O)(=O)C1CCC2OCCCC21

- CS(=O)(=O)C1CCC2[OH+]CCCC21: O | 209.9
- CS(=O)(=[OH+])C1CCC2OCCCC21: O | 198.7

### CS(=O)(=O)C1CCCC(C=Nc2cncs2)C1

- CS(=O)(=O)C1CCCC(C=[NH+]c2cncs2)C1: N | 224.0
- CS(=O)(=O)C1CCCC(C=Nc2c[nH+]cs2)C1: N | 220.5
- CS(=O)(=[OH+])C1CCCC(C=Nc2cncs2)C1: O | 198.8